Geometry, calculated (isolated molecules, Å, at the energy minimum)

**CC[C@H]1C[C@H](N(C)C)CO1, C8H17NO**

27
C8H17NO
C 1.830 -3.377 -0.912
C 1.873 -2.106 -0.077
C 0.548 -1.383 -0.044
C 0.535 -0.083 0.774
C -0.267 0.907 -0.089
N -1.331 1.579 0.643
C -2.147 2.374 -0.261
C -0.773 2.449 1.665
C -0.794 0.005 -1.209
O 0.193 -0.993 -1.369
H 1.547 -3.150 -1.937
H 2.799 -3.873 -0.923
H 1.098 -4.078 -0.509
H 2.624 -1.417 -0.470
H 2.159 -2.338 0.952
H -0.232 -2.059 0.332
H 1.550 0.270 0.952
H 0.046 -0.233 1.735
H 0.416 1.651 -0.532
H -2.633 1.736 -0.995
H -1.553 3.132 -0.795
H -2.921 2.885 0.309
H -1.583 2.919 2.221
H -0.167 1.875 2.363
H -0.143 3.242 1.232
H -1.748 -0.438 -0.893
H -0.923 0.505 -2.165

Rotational constants (GHz): 3.423, 0.669, 0.586

**FC[C@H]1CC[C@H](c2ccc(F)cc2)C1, C12H14F2**

28
C12H14F2
F -3.116 -1.526 -0.825
C -2.371 -2.654 -0.486
C -0.904 -2.301 -0.425
C -0.355 -1.837 -1.795
C 0.493 -0.604 -1.492
C -0.264 0.061 -0.338
C 0.474 1.173 0.356
C 1.685 0.940 1.014
C 2.371 1.966 1.651
C 1.829 3.239 1.624
F 2.486 4.237 2.241
C 0.637 3.515 0.985
C -0.033 2.471 0.354
C -0.619 -1.138 0.552
H -2.739 -3.000 0.480
H -2.571 -3.412 -1.244
H -0.386 -3.204 -0.094
H 0.200 -2.624 -2.303
H -1.189 -1.552 -2.438
H 1.489 -0.896 -1.150
H 0.616 0.056 -2.349
H -1.195 0.468 -0.741
H 2.105 -0.057 1.032
H 3.306 1.792 2.163
H 0.248 4.522 0.987
H -0.968 2.672 -0.151
H 0.234 -1.382 1.186
H -1.464 -0.925 1.206

Rotational constants (GHz): 1.952, 0.291, 0.278

**N#C[C@H]1CCN[C@H]2CSCC[C@H]12, C9H14N2S**

26
C9H14N2S
N 3.062 0.906 2.105
C 1.992 0.918 1.667
C 0.649 0.937 1.080
C 0.391 2.276 0.383
C -0.981 2.254 -0.264
N -1.044 1.142 -1.203
C -0.919 -0.149 -0.537
C -1.117 -1.246 -1.572
S -1.084 -2.897 -0.853
C 0.548 -2.775 -0.091
C 0.664 -1.578 0.838
C 0.460 -0.248 0.118
H -0.064 0.824 1.903
H 0.462 3.090 1.105
H 1.150 2.434 -0.383
H -1.748 2.176 0.522
H -1.154 3.181 -0.807
H -1.918 1.172 -1.713
H -1.678 -0.277 0.253
H -0.355 -1.157 -2.347
H -2.094 -1.143 -2.046
H 0.690 -3.706 0.456
H 1.305 -2.729 -0.876
H 1.654 -1.582 1.301
H -0.073 -1.673 1.640
H 1.204 -0.152 -0.681

Rotational constants (GHz): 1.238, 0.650, 0.447

**N#C[C@H]1CCN[C@@H]2CSCC[C@H]12, C9H14N2S**

26
C9H14N2S
N -0.621 -2.827 2.502
C -0.341 -1.828 1.991
C 0.040 -0.578 1.327
C 1.420 -0.110 1.791
C 1.771 1.169 1.056
N 1.772 0.892 -0.373
C 0.484 0.495 -0.928
C -0.585 1.591 -0.971
S -1.896 1.150 -2.153
C -1.814 -0.662 -2.026
C -1.478 -1.102 -0.612
C -0.037 -0.754 -0.201
H -0.697 0.175 1.625
H 1.415 0.049 2.869
H 2.161 -0.875 1.560
H 1.066 1.961 1.348
H 2.768 1.501 1.337
H 2.138 1.679 -0.891
H 0.680 0.212 -1.964
H -1.018 1.782 0.012
H -0.151 2.522 -1.334
H -1.094 -1.056 -2.743
H -2.801 -1.015 -2.315
H -1.632 -2.177 -0.508
H -2.181 -0.617 0.070
H 0.631 -1.576 -0.470

Rotational constants (GHz): 1.210, 0.679, 0.479

**Cc1ccccc1C(=O)Oc1[nH]cnc1C(C)(C)C, C15H18N2O2**

37
C15H18N2O2
C -2.091 -3.554 -1.960
C -0.871 -2.773 -2.360
C -0.122 -3.223 -3.448
C 1.019 -2.560 -3.881
C 1.449 -1.417 -3.220
C 0.730 -0.952 -2.131
C -0.425 -1.613 -1.698
C -1.175 -1.077 -0.536
O -2.267 -1.448 -0.174
O -0.476 -0.099 0.086
C -0.954 0.551 1.194
N -2.179 0.318 1.766
C -2.259 1.155 2.831
N -1.181 1.887 2.960
C -0.333 1.525 1.930
C 1.017 2.181 1.808
C 1.753 1.744 0.545
C 1.852 1.808 3.036
C 0.822 3.700 1.776
H -2.158 -4.455 -2.567
H -2.061 -3.837 -0.911
H -2.998 -2.970 -2.097
H -0.446 -4.117 -3.963
H 1.569 -2.939 -4.731
H 2.335 -0.892 -3.546
H 1.057 -0.067 -1.608
H -2.835 -0.362 1.426
H -3.123 1.186 3.471
H 1.184 1.994 -0.351
H 2.712 2.261 0.492
H 1.946 0.671 0.544
H 2.031 0.733 3.067
H 2.816 2.317 3.005
H 1.333 2.096 3.949
H 1.793 4.197 1.738
H 0.288 4.034 2.662
H 0.248 3.997 0.897

Rotational constants (GHz): 0.726, 0.223, 0.178

**CP(C)[C@H](N)C(=O)NCCl, C5H12ClN2OP**

22
C5H12ClN2OP
C -1.591 -0.980 -0.613
P -1.241 -0.870 1.183
C -0.172 -2.340 1.385
C 0.040 0.498 1.248
N -0.675 1.774 1.309
C 0.983 0.441 0.068
O 1.868 -0.392 -0.019
N 0.752 1.383 -0.894
C 1.452 1.364 -2.119
Cl 0.583 0.443 -3.415
H -2.318 -1.778 -0.761
H -0.702 -1.198 -1.206
H -2.038 -0.051 -0.966
H -0.787 -3.226 1.228
H 0.219 -2.377 2.401
H 0.659 -2.337 0.681
H 0.643 0.276 2.133
H -1.502 1.677 1.883
H -0.098 2.493 1.725
H -0.055 1.971 -0.757
H 1.578 2.365 -2.514
H 2.401 0.862 -1.980

Rotational constants (GHz): 1.418, 0.602, 0.549